Reaction thermochemistry, calculated (isolated molecules, 298.15 K, machine-learned potential, ±0.6 kcal/mol)

reaction,type,ΔH (kcal/mol)
C#CCC(=N)OCCO -> C#CCC(=N)OCC=O + [H][H] (hydrogen),loss of hydrogen from the alcohol,21.0
C#CCC(=N)OCCO + [H][H] (hydrogen) -> C#CCC(N)OCCO,hydrogenation of the C=N bond,-13.0
C#CCCC(=N)OCN + C (methane) -> C#CC (propyne) + CCC(=N)OCN,exchange of groups with methane,-1.9
C#CCCC(=N)OCN + ClCl (chlorine) -> C#CC(Cl)CC(=N)OCN + Cl (hydrogen chloride),chlorination of a saturated carbon,-30.7